Effects of one substituent (calculated, isolated molecules, 298.15 K, from a machine-learned potential, ±0.5 kcal/mol)

Bond dissociation enthalpy:

{"substituent": "formyl", "molecule": "O=CC(=O)C(=O)O", "product": "O=[C]C=O + O=[C]O", "bond_dissociation_enthalpy_kcal_per_mol": 73.0}
{"substituent": "acetyl", "molecule": "CC(=O)C(=O)C(=O)O", "product": "CC(=O)[C]=O + O=[C]O", "bond_dissociation_enthalpy_kcal_per_mol": 74.4}
{"substituent": "H", "molecule": "O=CC(=O)O", "product": "[CH]=O + O=[C]O", "bond_dissociation_enthalpy_kcal_per_mol": 78.6}
{"substituent": "isopropenyl", "molecule": "C=C(C)C(=O)C(=O)O", "product": "C=C(C)[C]=O + O=[C]O", "bond_dissociation_enthalpy_kcal_per_mol": 79.8}
{"substituent": "4-cyanophenyl", "molecule": "N#Cc1ccc(C(=O)C(=O)O)cc1", "product": "N#Cc1ccc([C]=O)cc1 + O=[C]O", "bond_dissociation_enthalpy_kcal_per_mol": 80.1}
{"substituent": "4-fluorophenyl", "molecule": "O=C(O)C(=O)c1ccc(F)cc1", "product": "O=[C]O + O=[C]c1ccc(F)cc1", "bond_dissociation_enthalpy_kcal_per_mol": 80.5}
{"substituent": "carboxymethyl", "molecule": "O=C(O)CC(=O)C(=O)O", "product": "O=[C]CC(=O)O + O=[C]O", "bond_dissociation_enthalpy_kcal_per_mol": 81.4}
{"substituent": "benzyl", "molecule": "O=C(O)C(=O)Cc1ccccc1", "product": "O=[C]O + O=[C]Cc1ccccc1", "bond_dissociation_enthalpy_kcal_per_mol": 81.5}

{"substituent": "amino", "molecule": "C=CNC(=O)NN", "product": "C=CN[C]=O + [NH]N", "bond_dissociation_enthalpy_kcal_per_mol": 79.6}
{"substituent": "4-fluorophenyl", "molecule": "C=CNC(=O)Nc1ccc(F)cc1", "product": "C=CN[C]=O + [NH]c1ccc(F)cc1", "bond_dissociation_enthalpy_kcal_per_mol": 81.0}
{"substituent": "bromo", "molecule": "C=CNC(=O)NBr", "product": "C=CN[C]=O + [NH]Br", "bond_dissociation_enthalpy_kcal_per_mol": 83.4}
{"substituent": "dimethylphosphino", "molecule": "C=CNC(=O)NP(C)C", "product": "C=CN[C]=O + CP(C)[NH]", "bond_dissociation_enthalpy_kcal_per_mol": 86.9}
{"substituent": "methyl", "molecule": "C=CNC(=O)NC", "product": "C=CN[C]=O + C[NH]", "bond_dissociation_enthalpy_kcal_per_mol": 94.7}
{"substituent": "H", "molecule": "C=CNC(N)=O", "product": "C=CN[C]=O + [NH2]", "bond_dissociation_enthalpy_kcal_per_mol": 97.6}

Deprotonation enthalpy:

{"substituent": "methylsulfonyl", "molecule": "CS(=O)(=O)CC(N)c1ccco1", "product": "CS(=O)(=O)CC([NH-])c1ccco1", "deprotonation_enthalpy_kcal_per_mol": 372.7}
{"substituent": "cyano", "molecule": "N#CCC(N)c1ccco1", "product": "N#CCC([NH-])c1ccco1", "deprotonation_enthalpy_kcal_per_mol": 376.5}
{"substituent": "2-thienyl", "molecule": "NC(Cc1cccs1)c1ccco1", "product": "[NH-]C(Cc1cccs1)c1ccco1", "deprotonation_enthalpy_kcal_per_mol": 383.6}
{"substituent": "allyl", "molecule": "C=CCCC(N)c1ccco1", "product": "C=CCCC([NH-])c1ccco1", "deprotonation_enthalpy_kcal_per_mol": 385.2}
{"substituent": "4-methylphenyl", "molecule": "Cc1ccc(CC(N)c2ccco2)cc1", "product": "Cc1ccc(CC([NH-])c2ccco2)cc1", "deprotonation_enthalpy_kcal_per_mol": 385.3}
{"substituent": "4-aminophenyl", "molecule": "Nc1ccc(CC(N)c2ccco2)cc1", "product": "[NH-]C(Cc1ccc(N)cc1)c1ccco1", "deprotonation_enthalpy_kcal_per_mol": 385.8}
{"substituent": "cyclopropyl", "molecule": "NC(CC1CC1)c1ccco1", "product": "[NH-]C(CC1CC1)c1ccco1", "deprotonation_enthalpy_kcal_per_mol": 387.9}
{"substituent": "H", "molecule": "CC(N)c1ccco1", "product": "CC([NH-])c1ccco1", "deprotonation_enthalpy_kcal_per_mol": 389.5}